# Esterification with methanol with CO by substituent (computed, gas phase, 298.15 K, ±0.03 eV)

substituent: molecule; product; reaction enthalpy (eV)
- dihydroxyboryl: O=C(O)C(NB(O)O)C(F)F; COC(=O)C(NB(O)O)C(F)F + O; -0.240
- dimethylphosphino: CP(C)NC(C(=O)O)C(F)F; COC(=O)C(NP(C)C)C(F)F + O; -0.187
- dimethylamino: CN(C)NC(C(=O)O)C(F)F; COC(=O)C(NN(C)C)C(F)F + O; -0.172
- trimethylsilyl: C[Si](C)(C)NC(C(=O)O)C(F)F; COC(=O)C(N[Si](C)(C)C)C(F)F + O; -0.171
- H: NC(C(=O)O)C(F)F; COC(=O)C(N)C(F)F + O; -0.159